Conformers, calculated (gas phase, atoms numbered as in the SMILES, hydrogens last, ±0.1 kcal/mol)

CS(=O)(=O)CNS(=O)(=O)CCc1ccccc1:

conformer	shape	relative energy (kcal/mol)
1	C1-S2-C5-N6 65°; S2-C5-N6-S7 -148°; C5-N6-S7-O8 176°; N6-S7-C10-C11 -72°; S7-C10-C11-C12 64°	0.00
2	C1-S2-C5-N6 97°; S2-C5-N6-S7 -76°; C5-N6-S7-O8 -144°; N6-S7-C10-C11 78°; S7-C10-C11-C12 -61°	1.20
3	C1-S2-C5-N6 69°; S2-C5-N6-S7 -99°; C5-N6-S7-O8 135°; N6-S7-C10-C11 -180°; S7-C10-C11-C12 -178°	2.05
4	C1-S2-C5-N6 66°; S2-C5-N6-S7 -163°; C5-N6-S7-O8 -4°; N6-S7-C10-C11 75°; S7-C10-C11-C12 -78°	2.94

CS(=O)(=O)CNS(=O)(=O)CF:

conformer	shape	relative energy (kcal/mol)
1	C1-S2-C5-N6 73°; S2-C5-N6-S7 -104°; C5-N6-S7-O8 147°; N6-S7-C10-F11 58°	0.00
2	C1-S2-C5-N6 69°; S2-C5-N6-S7 -103°; C5-N6-S7-O8 7°; N6-S7-C10-F11 -59°	0.71
3	C1-S2-C5-N6 71°; S2-C5-N6-S7 -147°; C5-N6-S7-O8 -5°; N6-S7-C10-F11 -58°	1.48
4	C1-S2-C5-N6 123°; S2-C5-N6-S7 -102°; C5-N6-S7-O8 -173°; N6-S7-C10-F11 -72°	2.34

19
CS(=O)(=O)CNS(=O)(=O)CF conformer 1, 0.00 kcal/mol
C 2.00 1.40 0.62
S 0.72 2.08 -0.37
O -0.19 2.78 0.49
O 1.30 2.73 -1.51
C -0.19 0.67 -1.01
N -0.99 0.04 0.01
S -0.55 -1.36 0.71
O -1.01 -1.33 2.06
O 0.80 -1.63 0.36
C -1.57 -2.57 -0.11
F -1.35 -2.51 -1.46
H 1.57 0.81 1.42
H 2.65 0.79 -0.01
H 2.54 2.25 1.02
H -0.81 1.09 -1.80
H 0.51 -0.04 -1.44
H -1.52 0.66 0.61
H -2.61 -2.33 0.10
H -1.29 -3.54 0.28

19
CS(=O)(=O)CNS(=O)(=O)CF conformer 2, 0.71 kcal/mol
C -1.84 -0.80 1.48
S -0.92 0.63 1.96
O -1.63 1.79 1.51
O -0.53 0.49 3.33
C 0.58 0.56 0.98
N 0.32 0.80 -0.42
S 0.28 -0.40 -1.51
O 0.38 -1.64 -0.82
O -0.77 -0.11 -2.42
C 1.83 -0.24 -2.38
F 1.93 0.99 -2.96
H -2.07 -0.75 0.41
H -1.27 -1.69 1.71
H -2.75 -0.76 2.06
H 1.05 -0.41 1.12
H 1.21 1.34 1.41
H -0.27 1.59 -0.64
H 1.84 -1.02 -3.15
H 2.64 -0.38 -1.67

19
CS(=O)(=O)CNS(=O)(=O)CF conformer 3, 1.48 kcal/mol
C -1.67 1.48 -0.52
S -0.57 1.05 -1.83
O -1.13 -0.07 -2.53
O -0.19 2.24 -2.52
C 0.90 0.45 -1.00
N 0.64 -0.83 -0.39
S 1.34 -1.29 1.00
O 2.28 -0.29 1.37
O 1.68 -2.67 0.89
C 0.00 -1.25 2.18
F -0.54 0.00 2.23
H -1.83 0.61 0.11
H -1.25 2.30 0.05
H -2.60 1.78 -1.00
H 1.65 0.41 -1.79
H 1.21 1.17 -0.24
H 0.40 -1.59 -1.02
H 0.43 -1.51 3.15
H -0.75 -1.97 1.87

19
CS(=O)(=O)CNS(=O)(=O)CF conformer 4, 2.34 kcal/mol
C -0.01 1.60 1.86
S 0.69 1.61 0.24
O 1.78 2.54 0.23
O -0.36 1.73 -0.73
C 1.43 -0.05 0.01
N 0.91 -0.73 -1.14
S -0.23 -1.89 -1.04
O -0.35 -2.42 -2.36
O 0.09 -2.68 0.10
C -1.80 -1.10 -0.73
F -1.84 -0.64 0.56
H -0.78 0.84 1.91
H -0.43 2.59 1.99
H 0.79 1.44 2.58
H 1.25 -0.65 0.90
H 2.49 0.14 -0.09
H 0.87 -0.20 -2.00
H -1.92 -0.27 -1.42
H -2.56 -1.87 -0.87

CS(=O)(=O)CNS(=O)(=O)CN:

conformer	shape	relative energy (kcal/mol)
1	C1-S2-C5-N6 -70°; S2-C5-N6-S7 95°; C5-N6-S7-O8 -120°; N6-S7-C10-N11 -62°; S7-C10-N11-H20 -58°	0.00
2	C1-S2-C5-N6 -71°; S2-C5-N6-S7 101°; C5-N6-S7-O8 -6°; N6-S7-C10-N11 62°; S7-C10-N11-H20 -63°	0.10
3	C1-S2-C5-N6 69°; S2-C5-N6-S7 -96°; C5-N6-S7-O8 -5°; N6-S7-C10-N11 -179°; S7-C10-N11-H20 60°	0.33
4	C1-S2-C5-N6 -72°; S2-C5-N6-S7 106°; C5-N6-S7-O8 -150°; N6-S7-C10-N11 -62°; S7-C10-N11-H20 -79°	1.41

CS(=O)(=O)CS(=O)(=O)NCCN:

conformer	shape	relative energy (kcal/mol)
1	C1-S2-C5-S6 75°; S2-C5-S6-O7 178°; C5-S6-N9-C10 74°; S6-N9-C10-C11 96°; N9-C10-C11-N12 59°; hydrogen bond N9-H···O4 2.19 Å	0.00
2	C1-S2-C5-S6 74°; S2-C5-S6-O7 178°; C5-S6-N9-C10 72°; S6-N9-C10-C11 94°; N9-C10-C11-N12 178°; hydrogen bond N9-H···O4 2.21 Å	0.54
3	C1-S2-C5-S6 -74°; S2-C5-S6-O7 -180°; C5-S6-N9-C10 -155°; S6-N9-C10-C11 165°; N9-C10-C11-N12 55°; hydrogen bond N9-H···O4 2.19 Å	1.70
4	C1-S2-C5-S6 45°; S2-C5-S6-O7 -72°; C5-S6-N9-C10 80°; S6-N9-C10-C11 95°; N9-C10-C11-N12 55°	1.90
5	C1-S2-C5-S6 39°; S2-C5-S6-O7 50°; C5-S6-N9-C10 -98°; S6-N9-C10-C11 -91°; N9-C10-C11-N12 -55°	3.05

CS(=O)(=O)CS(=O)(=O)NCF:

conformer	shape	relative energy (kcal/mol)
1	C1-S2-C5-S6 -75°; S2-C5-S6-O7 -179°; C5-S6-N9-C10 -79°; S6-N9-C10-F11 71°; hydrogen bond N9-H···O4 2.15 Å	0.00
2	C1-S2-C5-S6 -76°; S2-C5-S6-O7 -179°; C5-S6-N9-C10 -136°; S6-N9-C10-F11 -77°; hydrogen bond N9-H···O4 2.22 Å	3.38
3	C1-S2-C5-S6 74°; S2-C5-S6-O7 -46°; C5-S6-N9-C10 -108°; S6-N9-C10-F11 -86°	3.70
4	C1-S2-C5-S6 -153°; S2-C5-S6-O7 -50°; C5-S6-N9-C10 75°; S6-N9-C10-F11 -72°; hydrogen bond N9-H···O4 2.14 Å	3.74
5	C1-S2-C5-S6 39°; S2-C5-S6-O7 53°; C5-S6-N9-C10 73°; S6-N9-C10-F11 -77°	6.19

19
CS(=O)(=O)CS(=O)(=O)NCF conformer 1, 0.00 kcal/mol
C -1.34 2.00 -1.39
S -0.77 0.33 -1.50
O -1.65 -0.40 -2.36
O 0.64 0.35 -1.76
C -1.02 -0.34 0.14
S 0.17 0.20 1.36
O -0.17 -0.46 2.58
O 0.24 1.62 1.27
N 1.61 -0.39 0.87
C 1.91 -1.76 1.12
F 1.16 -2.61 0.32
H -1.19 2.41 -2.39
H -2.40 1.99 -1.14
H -0.75 2.53 -0.65
H -0.94 -1.42 0.03
H -2.01 -0.07 0.50
H 1.86 -0.03 -0.04
H 1.69 -2.00 2.15
H 2.96 -1.93 0.88

19
CS(=O)(=O)CS(=O)(=O)NCF conformer 2, 3.38 kcal/mol
C -1.12 2.23 1.33
S -1.36 0.49 1.26
O -1.94 0.05 2.49
O -1.99 0.17 0.01
C 0.30 -0.19 1.22
S 1.14 -0.06 -0.34
O 2.42 -0.67 -0.19
O 1.01 1.30 -0.75
N 0.25 -1.05 -1.29
C 0.88 -1.96 -2.18
F 1.37 -1.33 -3.31
H -2.12 2.66 1.31
H -0.62 2.48 2.26
H -0.54 2.54 0.46
H 0.20 -1.24 1.49
H 0.91 0.33 1.96
H -0.64 -0.65 -1.55
H 0.14 -2.69 -2.50
H 1.72 -2.43 -1.68

19
CS(=O)(=O)CS(=O)(=O)NCF conformer 3, 3.70 kcal/mol
C -1.57 1.34 1.47
S -0.07 0.45 1.69
O 0.07 0.12 3.07
O 0.98 1.14 0.99
C -0.36 -1.11 0.86
S -0.36 -1.10 -0.93
O -1.17 0.01 -1.33
O -0.66 -2.44 -1.30
N 1.18 -0.80 -1.34
C 1.61 0.45 -1.88
F 1.44 0.47 -3.25
H -1.77 1.46 0.41
H -2.37 0.81 1.97
H -1.40 2.30 1.95
H -1.33 -1.50 1.17
H 0.43 -1.78 1.20
H 1.67 -1.63 -1.64
H 1.02 1.24 -1.44
H 2.67 0.58 -1.67

19
CS(=O)(=O)CS(=O)(=O)NCF conformer 4, 3.74 kcal/mol
C -0.26 1.14 -2.44
S 0.80 1.12 -1.03
O 2.12 1.42 -1.45
O 0.17 1.89 0.01
C 0.73 -0.62 -0.55
S 1.03 -0.88 1.19
O 2.21 -0.17 1.54
O 0.89 -2.29 1.39
N -0.22 -0.17 1.96
C -1.49 -0.79 1.96
F -2.11 -0.71 0.70
H -1.27 0.86 -2.13
H 0.14 0.48 -3.20
H -0.25 2.17 -2.79
H -0.26 -1.01 -0.77
H 1.51 -1.15 -1.09
H -0.21 0.84 1.83
H -2.14 -0.27 2.66
H -1.39 -1.84 2.20

CS(=O)(=O)CS(=O)(=O)NC[N+](=O)[O-]:

conformer	shape	relative energy (kcal/mol)
1	C1-S2-C5-S6 77°; S2-C5-S6-O7 -51°; C5-S6-N9-C10 101°; S6-N9-C10-N11 -83°; N9-C10-N11-O12 3°; hydrogen bond N9-H···O4 2.06 Å	0.00
2	C1-S2-C5-S6 -145°; S2-C5-S6-O7 173°; C5-S6-N9-C10 95°; S6-N9-C10-N11 -86°; N9-C10-N11-O12 5°; hydrogen bond N9-H···O3 2.05 Å	2.56
3	C1-S2-C5-S6 -74°; S2-C5-S6-O7 176°; C5-S6-N9-C10 108°; S6-N9-C10-N11 77°; N9-C10-N11-O12 -169°	2.59
4	C1-S2-C5-S6 -77°; S2-C5-S6-O7 -178°; C5-S6-N9-C10 -125°; S6-N9-C10-N11 -80°; N9-C10-N11-O12 -178°; hydrogen bond N9-H···O3 2.29 Å	3.33
5	C1-S2-C5-S6 -50°; S2-C5-S6-O7 72°; C5-S6-N9-C10 -80°; S6-N9-C10-N11 -84°; N9-C10-N11-O12 161°	6.74